Computed geometry and vibrations of C#C[C@]1(Cl)C[C@H](/C=N/O)[C@H]1C(=O)OC, C9H10ClNO3 (isolated molecules, Å, at the energy minimum)

24
C#C[C@]1(Cl)C[C@H](/C=N/O)[C@H]1C(=O)OC
C 0.46 1.91 0.24
C 1.48 0.31 2.03
C -0.01 -0.17 -0.03
H 0.06 2.87 0.55
H -2.13 -3.57 -0.41
O -1.55 -1.56 1.16
H 0.68 1.33 -4.37
Cl -2.11 1.52 -0.64
C 0.01 1.22 -2.21
C -1.06 -1.23 0.11
O 3.53 0.42 2.82
C -2.43 -2.73 -1.04
H 0.89 -0.59 -0.48
H 1.39 -0.56 2.68
H -2.57 -3.04 -2.06
C 0.38 1.28 -3.36
H -0.57 0.79 1.81
C -0.36 1.13 -0.82
H 4.28 1.00 2.69
H 1.49 2.02 -0.11
H -3.34 -2.28 -0.64
C 0.32 0.71 1.19
O -1.38 -1.75 -1.08
N 2.56 0.97 1.97

Frequencies (harmonic, cm-1): 44, 51, 62, 74, 98, 127, 149, 154, 178, 185, 196, 286, 312, 340, 355, 403, 406, 437, 474, 513, 561, 584, 655, 666, 685, 729, 782, 864, 883, 948, 963, 972, 1018, 1037, 1056, 1099, 1109, 1140, 1172, 1185, 1215, 1226, 1241, 1260, 1280, 1285, 1369, 1408, 1451, 1480, 1489, 1497, 1507, 1700, 1795, 2178, 3068, 3080, 3090, 3096, 3124, 3151, 3166, 3185, 3462, 3844
Zero-point energy: 112.4 kcal/mol
Entropy at 298.15 K (vibrations below 60 cm^-1 counted as 60): 517.0 J/(mol K)
Rotational constants (GHz): 0.763, 0.427, 0.342